## Tautomers, computed (gas phase, 298.15 K, ±0.9 kcal/mol)

tautomer A: tautomer B | ΔH (A to B) (kcal/mol) | ΔG (A to B) (kcal/mol)
CC(O)=C1CCCCC2CSN(CCc3ccccc3)C12: CC(=O)C1CCCCC2CSN(CCc3ccccc3)C21 | -9.7 | -9.2
C=C(O)C1CCCCC2CSN(CCc3ccccc3)C21: CC(=O)C1CCCCC2CSN(CCc3ccccc3)C21 | -15.7 | -16.1